Conformers, computed (isolated molecules, atoms numbered as in the SMILES, hydrogens last, ±0.4 kJ/mol)

**O/N=C\c1cc(SC2CCCCCC2)ccn1**

conformer: shape, ΔE (kJ/mol)
- 1: H18-O1-N2-C3 0°; N2-C3-C4-C5 180°; C5-C6-S7-C8 -7°; C6-S7-C8-C9 -68°; hydrogen bond O1-H···N17 1.74 Å, 0.00
- 2: H18-O1-N2-C3 0°; N2-C3-C4-C5 -179°; C5-C6-S7-C8 174°; C6-S7-C8-C9 -69°; hydrogen bond O1-H···N17 1.74 Å, 1.39
- 3: H18-O1-N2-C3 1°; N2-C3-C4-C5 179°; C5-C6-S7-C8 173°; C6-S7-C8-C9 -71°; hydrogen bond O1-H···N17 1.74 Å, 1.54
- 4: H18-O1-N2-C3 -1°; N2-C3-C4-C5 -179°; C5-C6-S7-C8 -9°; C6-S7-C8-C9 -67°; hydrogen bond O1-H···N17 1.74 Å, 1.57

**O/N=C/c1cc2c(nn1)CCC2**

- 1: H13-O1-N2-C3 -180°; N2-C3-C4-C5 0°, 0.00
- 2: H13-O1-N2-C3 -180°; N2-C3-C4-C5 179°, 21.15